Computed reaction enthalpies from bond strengths (gas phase, 298.15 K, bond dissociation enthalpies in kJ/mol, machine-learned potential, ±2 kJ/mol):

Cc1nc(N(C)C)cs1 + O -> CO + CN(C)c1cscn1
Broken: C-C in Cc1nc(N(C)C)cs1 436, O-H in O 496
Formed: C-O in CO 384, C-H in CN(C)c1cscn1 466
ΔH = 932 - 850 = 82 kJ/mol

Cc1nccs1 + F -> Cc1ncc(F)s1 + [H][H]
Broken: C-H in Cc1nccs1 495, F-H in F 570
Formed: C-F in Cc1ncc(F)s1 515, H-H in [H][H] 435
ΔH = 1065 - 950 = 115 kJ/mol